## Computed conformers (isolated molecules, atoms numbered as in the SMILES, hydrogens last, machine-learned potential, ±0.004 eV)

### O=C(O)CCOC(=S)CCl

| conformer | shape | energy above the lowest (eV) |
| --- | --- | --- |
| 1 | O1-C2-O3-H11 -1°; O1-C2-C4-C5 -19°; C2-C4-C5-O6 -69°; C4-C5-O6-C7 180°; C5-O6-C7-S8 -1° | 0.000 |
| 2 | O1-C2-O3-H11 0°; O1-C2-C4-C5 26°; C2-C4-C5-O6 69°; C4-C5-O6-C7 -177°; C5-O6-C7-S8 -4° | 0.021 |
| 3 | O1-C2-O3-H11 0°; O1-C2-C4-C5 1°; C2-C4-C5-O6 -176°; C4-C5-O6-C7 -83°; C5-O6-C7-S8 -4° | 0.022 |
| 4 | O1-C2-O3-H11 0°; O1-C2-C4-C5 -1°; C2-C4-C5-O6 180°; C4-C5-O6-C7 -179°; C5-O6-C7-S8 -3° | 0.029 |
| 5 | O1-C2-O3-H11 2°; O1-C2-C4-C5 -136°; C2-C4-C5-O6 58°; C4-C5-O6-C7 -179°; C5-O6-C7-S8 -5° | 0.039 |

### COc1ccc(C[C@H](C(=O)O)[Si](C)(C)C)cc1

| conformer | shape | energy above the lowest (eV) |
| --- | --- | --- |
| 1 | C1-O2-C3-C4 -180°; C5-C6-C7-C8 -81°; C6-C7-C8-C9 -68°; C7-C8-C9-O10 -37°; C8-C9-O11-H26 178° | 0.000 |
| 2 | C1-O2-C3-C4 2°; C5-C6-C7-C8 -82°; C6-C7-C8-C9 -67°; C7-C8-C9-O10 -37°; C8-C9-O11-H26 178° | 0.007 |
| 3 | C1-O2-C3-C4 1°; C5-C6-C7-C8 -117°; C6-C7-C8-C9 -172°; C7-C8-C9-O10 137°; C8-C9-O11-H26 -179° | 0.050 |
| 4 | C1-O2-C3-C4 -180°; C5-C6-C7-C8 -75°; C6-C7-C8-C9 -63°; C7-C8-C9-O10 144°; C8-C9-O11-H26 -178° | 0.060 |
| 5 | C1-O2-C3-C4 -179°; C5-C6-C7-C8 116°; C6-C7-C8-C9 -57°; C7-C8-C9-O10 146°; C8-C9-O11-H26 -179° | 0.072 |

### C(=N/c1cccc2[nH]cnc12)/c1cnon1

| conformer | shape | energy above the lowest (eV) |
| --- | --- | --- |
| 1 | C1-N2-C3-C4 121°; N2-C1-C12-C13 -12° | 0.000 |
| 2 | C1-N2-C3-C4 -131°; N2-C1-C12-C13 -139° | 0.117 |